## Proton affinities of O=C(O)CCl (calculated, isolated molecules, 298.15 K, from a machine-learned potential, ±0.4 kcal/mol)

{"ion_formed": "OC(=[OH+])CCl", "atom": "O", "proton_affinity_kcal_per_mol": 186.5}
{"ion_formed": "O=C([OH2+])CCl", "atom": "O", "proton_affinity_kcal_per_mol": 165.3}